## Enthalpies of isomers of C3H3F2N5O (computed, isolated molecules, 298.15 K, ±0.009 eV)

isomer: relative enthalpy (eV)
O/N=C/c1nnn(C(F)F)n1: 0.000
O/N=C\c1nnn(C(F)F)n1: 0.053